A relaxed molecule: calculated positions (Å); atoms in the order of the SMILES, hydrogens last

C=CCS/C=C/c1cccs1

21
C=CCS/C=C/c1cccs1
C -2.071 2.809 -0.144
C -1.078 3.115 0.690
C 0.338 3.277 0.255
S 1.439 2.043 1.006
C 0.775 0.593 0.304
C 1.235 -0.639 0.567
C 0.708 -1.859 -0.011
C 1.131 -3.139 0.251
C 0.415 -4.127 -0.476
C -0.543 -3.585 -1.282
S -0.580 -1.875 -1.161
H -1.893 2.678 -1.203
H -3.085 2.685 0.209
H -1.270 3.231 1.750
H 0.430 3.225 -0.829
H 0.750 4.230 0.586
H -0.061 0.745 -0.371
H 2.058 -0.771 1.261
H 1.932 -3.354 0.943
H 0.602 -5.187 -0.405
H -1.228 -4.093 -1.938